## Deprotonation enthalpies, calculated (isolated molecules, 298.15 K, ±0.02 eV)

### O=CCc1c[nH]c(F)n1

ion formed,atom,deprotonation enthalpy (eV)
O=CCc1c[n-]c(F)n1,N,14.452
O=C[CH-]c1c[nH]c(F)n1,C,15.164

### CSCOc1cccc(C(N)=O)c1

ion formed,atom,deprotonation enthalpy (eV)
CSCOc1cccc(C([NH-])=O)c1,N,15.276

### O=C(O)N1CCC(C(F)(F)F)CC1=O

ion formed,atom,deprotonation enthalpy (eV)
O=C(O)N1CCC(C(F)(F)F)[CH-]C1=O,C,14.637
O=C([O-])N1CCC(C(F)(F)F)CC1=O,O,14.691

### CC(C)C(N)C(=O)NCc1ccccc1

ion formed,atom,deprotonation enthalpy (eV)
CC(C)C(N)C(=O)[N-]Cc1ccccc1,N,15.261
CC(C)[C-](N)C(=O)NCc1ccccc1,C,16.163